**Calculated enthalpies of homolysis (isolated molecules, 298.15 K, ±2 kJ/mol)**

COC(O)CC(=O)O:

| bond | radicals formed | enthalpy of homolysis (kJ/mol) |
| --- | --- | --- |
| O-H | COC(O)CC([O])=O + hydrogen atom ([H]) | 467 |
| C-O | COC(O)C[C]=O + hydroxyl radical ([OH]) | 463 |
| O-H | COC([O])CC(=O)O + hydrogen atom ([H]) | 454 |
| C-O | CO[CH]CC(=O)O + hydroxyl radical ([OH]) | 423 |
| C-H | COC(O)[CH]C(=O)O + hydrogen atom ([H]) | 417 |
| C-H | [CH2]OC(O)CC(=O)O + hydrogen atom ([H]) | 415 |
| C-H | CO[C](O)CC(=O)O + hydrogen atom ([H]) | 408 |
| C-C | [CH2]C(O)OC + O=[C]O | 399 |
| C-O | methoxy radical (C[O]) + O=C(O)C[CH]O | 377 |
| C-C | CO[CH]O + [CH2]C(=O)O | 364 |
| C-O | methyl radical ([CH3]) + [O]C(O)CC(=O)O | 362 |

COC(O)CC(F)(F)F:

| bond | radicals formed | enthalpy of homolysis (kJ/mol) |
| --- | --- | --- |
| C-F | COC(O)C[C](F)F + fluorine atom ([F]) | 530 |
| O-H | COC([O])CC(F)(F)F + hydrogen atom ([H]) | 449 |
| C-H | COC(O)[CH]C(F)(F)F + hydrogen atom ([H]) | 433 |
| C-C | [CH2]C(O)OC + F[C](F)F | 419 |
| C-H | [CH2]OC(O)CC(F)(F)F + hydrogen atom ([H]) | 409 |
| C-O | CO[CH]CC(F)(F)F + hydroxyl radical ([OH]) | 407 |
| C-H | CO[C](O)CC(F)(F)F + hydrogen atom ([H]) | 404 |
| C-C | CO[CH]O + [CH2]C(F)(F)F | 378 |
| C-O | methoxy radical (C[O]) + O[CH]CC(F)(F)F | 373 |
| C-O | methyl radical ([CH3]) + [O]C(O)CC(F)(F)F | 356 |

COC(O)CC(N)=O:

| bond | radicals formed | enthalpy of homolysis (kJ/mol) |
| --- | --- | --- |
| N-H | COC(O)CC([NH])=O + hydrogen atom ([H]) | 483 |
| O-H | COC([O])CC(N)=O + hydrogen atom ([H]) | 455 |
| C-N | COC(O)C[C]=O + amino radical ([NH2]) | 424 |
| C-O | CO[CH]CC(N)=O + hydroxyl radical ([OH]) | 423 |
| C-H | COC(O)[CH]C(N)=O + hydrogen atom ([H]) | 414 |
| C-H | [CH2]OC(O)CC(N)=O + hydrogen atom ([H]) | 406 |
| C-H | CO[C](O)CC(N)=O + hydrogen atom ([H]) | 405 |
| C-C | [CH2]C(O)OC + N[C]=O | 382 |
| C-O | methoxy radical (C[O]) + NC(=O)C[CH]O | 376 |
| C-C | CO[CH]O + [CH2]C(N)=O | 372 |
| C-O | methyl radical ([CH3]) + NC(=O)CC([O])O | 363 |

COC(O)CCC(=O)O:

| bond | radicals formed | enthalpy of homolysis (kJ/mol) |
| --- | --- | --- |
| O-H | COC(O)CCC([O])=O + hydrogen atom ([H]) | 465 |
| C-O | COC(O)CC[C]=O + hydroxyl radical ([OH]) | 464 |
| O-H | COC([O])CCC(=O)O + hydrogen atom ([H]) | 448 |
| C-O | CO[CH]CCC(=O)O + hydroxyl radical ([OH]) | 422 |
| C-H | COC(O)[CH]CC(=O)O + hydrogen atom ([H]) | 418 |
| C-H | [CH2]OC(O)CCC(=O)O + hydrogen atom ([H]) | 406 |
| C-H | CO[C](O)CCC(=O)O + hydrogen atom ([H]) | 401 |
| C-C | [CH2]CC(O)OC + O=[C]O | 396 |
| C-H | COC(O)C[CH]C(=O)O + hydrogen atom ([H]) | 395 |
| C-C | CO[CH]O + [CH2]CC(=O)O | 382 |
| C-O | methoxy radical (C[O]) + O=C(O)CC[CH]O | 375 |
| C-C | [CH2]C(O)OC + [CH2]C(=O)O | 374 |
| C-O | methyl radical ([CH3]) + [O]C(O)CCC(=O)O | 355 |